## Conformers, computed (gas phase, atoms numbered as in the SMILES, hydrogens last, ±0.004 eV)

### C=C[C@H](Br)N/C=C\Oc1ccccc1

{"conformer": "1", "shape": "C1-C2-C3-Br4 133°; C2-C3-N5-C6 -170°; C3-N5-C6-C7 -155°; C6-C7-O8-C9 -142°; C7-O8-C9-C10 23°", "relative_energy_ev": 0.000}
{"conformer": "2", "shape": "C1-C2-C3-Br4 134°; C2-C3-N5-C6 -171°; C3-N5-C6-C7 -153°; C6-C7-O8-C9 -146°; C7-O8-C9-C10 -159°", "relative_energy_ev": 0.000}
{"conformer": "3", "shape": "C1-C2-C3-Br4 -107°; C2-C3-N5-C6 -175°; C3-N5-C6-C7 -150°; C6-C7-O8-C9 140°; C7-O8-C9-C10 -25°", "relative_energy_ev": 0.010}
{"conformer": "4", "shape": "C1-C2-C3-Br4 -4°; C2-C3-N5-C6 57°; C3-N5-C6-C7 149°; C6-C7-O8-C9 -144°; C7-O8-C9-C10 -158°", "relative_energy_ev": 0.052}

### OCCCOc1sncc1Br

{"conformer": "1", "shape": "H12-O1-C2-C3 172°; O1-C2-C3-C4 -62°; C2-C3-C4-O5 -65°; C3-C4-O5-C6 178°; C4-O5-C6-S7 0°", "relative_energy_ev": 0.000}
{"conformer": "2", "shape": "H12-O1-C2-C3 54°; O1-C2-C3-C4 -78°; C2-C3-C4-O5 59°; C3-C4-O5-C6 -180°; C4-O5-C6-S7 -2°", "relative_energy_ev": 0.010}
{"conformer": "3", "shape": "H12-O1-C2-C3 73°; O1-C2-C3-C4 62°; C2-C3-C4-O5 67°; C3-C4-O5-C6 -179°; C4-O5-C6-S7 -1°", "relative_energy_ev": 0.038}
{"conformer": "4", "shape": "H12-O1-C2-C3 -178°; O1-C2-C3-C4 -60°; C2-C3-C4-O5 -177°; C3-C4-O5-C6 -179°; C4-O5-C6-S7 1°", "relative_energy_ev": 0.043}
{"conformer": "5", "shape": "H12-O1-C2-C3 -62°; O1-C2-C3-C4 74°; C2-C3-C4-O5 -59°; C3-C4-O5-C6 -78°; C4-O5-C6-S7 -17°", "relative_energy_ev": 0.047}